## Bond dissociation enthalpy by substituent (computed, gas phase, 298.15 K, ±2 kJ/mol)

substituent,molecule,product,bond dissociation enthalpy (kJ/mol)
methylthio,CSCC=C=CCCO,CSCC=C=[C]CCO + [H],362.5
dimethylamino,CN(C)CC=C=CCCO,CN(C)CC=C=[C]CCO + [H],365.1
H,CC=C=CCCO,CC=C=[C]CCO + [H],366.4
cyclobutyl,OCCC=C=CCC1CCC1,OCC[C]=C=CCC1CCC1 + [H],366.5
isopropyl,CC(C)CC=C=CCCO,CC(C)CC=C=[C]CCO + [H],366.6
cyanomethyl,N#CCCC=C=CCCO,N#CCCC=C=[C]CCO + [H],367.0